Bonds broken and formed (computed, isolated molecules, 298.15 K, bond dissociation enthalpies in kcal/mol, ±0.5 kcal/mol):

CC(C)C(N)C(=O)OCC1CC1 + chloromethane (CCl) -> CC(=O)OCC1CC1 + CC(C)C(N)Cl: ΔH -7.3 kcal/mol
  broken: C-C in CC(C)C(N)C(=O)OCC1CC1 86.5, C-Cl in chloromethane (CCl) 83.6
  formed: C-C in CC(=O)OCC1CC1 93.9, C-Cl in CC(C)C(N)Cl 83.5

CC(C)C(N)C(=O)OCCl + hydrogen ([H][H]) -> COC(=O)C(N)C(C)C + hydrogen chloride (Cl): ΔH -16.4 kcal/mol
  broken: C-Cl in CC(C)C(N)C(=O)OCCl 81.9, H-H in hydrogen ([H][H]) 104.1
  formed: C-H in COC(=O)C(N)C(C)C 99.4, Cl-H in hydrogen chloride (Cl) 103.0